**Reaction enthalpies from bond strengths, computed (isolated molecules, 298.15 K, bond dissociation enthalpies in kJ/mol, ±2 kJ/mol)**

CC(=O)CN1C=CNC=C1 + C (methane) -> CCC(C)=O (2-butanone) + C1=CNC=CN1; broken C-N in CC(=O)CN1C=CNC=C1 167.5, C-H in C (methane) 438.0; formed C-C in CCC(C)=O (2-butanone) 353.8, N-H in C1=CNC=CN1 261.4; ΔH 605.5 - 615.2 = -9.7 kJ/mol

O=C(O)c1ccc2ccc(Br)cc2n1 + C (methane) -> CC(=O)c1ccc2ccc(Br)cc2n1 + O (water); broken C-O in O=C(O)c1ccc2ccc(Br)cc2n1 471.9, C-H in C (methane) 438.0; formed C-C in CC(=O)c1ccc2ccc(Br)cc2n1 372.2, O-H in O (water) 496.4; ΔH 909.9 - 868.6 = 41.3 kJ/mol

CP(C)(=O)c1ccc(C2CC2)o1 + ClCl (chlorine) -> CP(C)(=O)c1cc(Cl)c(C2CC2)o1 + Cl (hydrogen chloride); broken C-H in CP(C)(=O)c1ccc(C2CC2)o1 502.5, Cl-Cl in ClCl (chlorine) 242.0; formed C-Cl in CP(C)(=O)c1cc(Cl)c(C2CC2)o1 424.1, H-Cl in Cl (hydrogen chloride) 431.1; ΔH 744.5 - 855.2 = -110.7 kJ/mol